Computed acidities (isolated molecules, 298.15 K, ±3 kJ/mol)

COC(=O)c1cccc(C=CCCO)c1:

ion formed: atom, deprotonation enthalpy (kJ/mol)
COC(=O)c1cccc(C=CCC[O-])c1: O, 1543.9

CS(=O)(=O)c1ccc(O)c(Cc2ccccc2)c1:

CS(=O)(=O)c1ccc([O-])c(Cc2ccccc2)c1: O, 1373.8
[CH2-]S(=O)(=O)c1ccc(O)c(Cc2ccccc2)c1: C, 1525.4